Calculated conformers (isolated molecules, atoms numbered as in the SMILES, hydrogens last, ±0.4 kJ/mol)

**FC(F)CCCC(F)F**

conformer,shape,energy above the lowest (kJ/mol)
1,F1-C2-C4-C5 -63°; C2-C4-C5-C6 -180°; C4-C5-C6-C7 180°; C5-C6-C7-F8 179°,0.00
2,F1-C2-C4-C5 -58°; C2-C4-C5-C6 -63°; C4-C5-C6-C7 -175°; C5-C6-C7-F8 64°,2.67
3,F1-C2-C4-C5 -171°; C2-C4-C5-C6 -63°; C4-C5-C6-C7 -56°; C5-C6-C7-F8 -173°,4.17
4,F1-C2-C4-C5 58°; C2-C4-C5-C6 81°; C4-C5-C6-C7 80°; C5-C6-C7-F8 -65°,7.46
5,F1-C2-C4-C5 -179°; C2-C4-C5-C6 97°; C4-C5-C6-C7 -64°; C5-C6-C7-F8 -49°,8.70

17
FC(F)CCCC(F)F conformer 1, 0.00 kJ/mol
F 2.412 -0.807 1.606
C 1.137 -1.146 1.944
F 1.186 -2.399 2.466
C 0.256 -1.128 0.727
C 0.151 0.259 0.112
C -0.752 0.253 -1.113
C -0.873 1.614 -1.737
F -1.677 1.556 -2.831
F -1.455 2.481 -0.863
H 0.816 -0.467 2.734
H -0.729 -1.488 1.028
H 0.668 -1.843 0.014
H -0.245 0.962 0.848
H 1.146 0.611 -0.162
H -1.759 -0.080 -0.855
H -0.362 -0.426 -1.872
H 0.079 2.047 -2.044

17
FC(F)CCCC(F)F conformer 2, 2.67 kJ/mol
F 1.929 1.580 0.988
C 1.786 0.248 1.236
F 2.970 -0.192 1.739
C 1.474 -0.485 -0.040
C 0.221 0.023 -0.743
C -1.050 -0.167 0.077
C -2.275 0.227 -0.700
F -2.432 -0.594 -1.775
F -3.385 0.084 0.071
H 1.037 0.141 2.019
H 1.376 -1.544 0.203
H 2.343 -0.374 -0.689
H 0.117 -0.511 -1.687
H 0.349 1.079 -0.986
H -1.035 0.441 0.982
H -1.173 -1.210 0.374
H -2.253 1.252 -1.070

17
FC(F)CCCC(F)F conformer 3, 4.17 kJ/mol
F 1.584 2.364 -1.425
C 0.555 1.515 -1.171
F -0.183 2.087 -0.174
C 1.084 0.177 -0.737
C 0.018 -0.913 -0.634
C -1.089 -0.686 0.393
C -0.574 -0.461 1.787
F -1.615 -0.424 2.660
F 0.225 -1.501 2.166
H -0.075 1.475 -2.061
H 1.613 0.319 0.206
H 1.826 -0.123 -1.477
H -0.446 -1.049 -1.613
H 0.523 -1.849 -0.400
H -1.735 -1.563 0.430
H -1.707 0.172 0.134
H -0.003 0.457 1.916

17
FC(F)CCCC(F)F conformer 4, 7.46 kJ/mol
F -2.665 -0.376 -1.234
C -1.405 -0.832 -1.485
F -1.215 -1.906 -0.668
C -0.393 0.249 -1.217
C -0.430 0.792 0.212
C 0.307 -0.047 1.258
C 1.794 0.172 1.245
F 2.346 -0.262 0.074
F 2.380 -0.545 2.239
H -1.385 -1.194 -2.512
H -0.614 1.051 -1.922
H 0.592 -0.141 -1.469
H -1.470 0.901 0.516
H -0.010 1.800 0.209
H -0.032 0.233 2.256
H 0.116 -1.110 1.130
H 2.083 1.216 1.370

**NC[C@@H](CC(=O)O)Cc1ccc(Cl)cc1**

conformer,shape,energy above the lowest (kJ/mol)
1,H16-N1-C2-C3 -168°; N1-C2-C3-C4 59°; C2-C3-C4-C5 68°; C3-C4-C5-O6 -2°; C4-C5-O7-H23 179°,0.00
2,H16-N1-C2-C3 164°; N1-C2-C3-C4 -68°; C2-C3-C4-C5 86°; C3-C4-C5-O6 129°; C4-C5-O7-H23 7°; hydrogen bond O7-H···N1 1.73 Å,0.20
3,H16-N1-C2-C3 176°; N1-C2-C3-C4 176°; C2-C3-C4-C5 -72°; C3-C4-C5-O6 -13°; C4-C5-O7-H23 178°,0.49
4,H16-N1-C2-C3 -61°; N1-C2-C3-C4 -46°; C2-C3-C4-C5 -51°; C3-C4-C5-O6 -102°; C4-C5-O7-H23 -8°; hydrogen bond O7-H···N1 1.87 Å,1.77
5,H16-N1-C2-C3 84°; N1-C2-C3-C4 64°; C2-C3-C4-C5 -97°; C3-C4-C5-O6 -121°; C4-C5-O7-H23 -4°; hydrogen bond O7-H···N1 1.76 Å,2.20

**O=CCOC(=O)OCCF**

conformer,shape,energy above the lowest (kJ/mol)
1,O1-C2-C3-O4 -1°; C2-C3-O4-C5 73°; C3-O4-C5-O6 7°; O4-C5-O7-C8 180°; C5-O7-C8-C9 79°,0.00
2,O1-C2-C3-O4 179°; C2-C3-O4-C5 -71°; C3-O4-C5-O6 1°; O4-C5-O7-C8 -180°; C5-O7-C8-C9 -81°,0.84
3,O1-C2-C3-O4 -2°; C2-C3-O4-C5 73°; C3-O4-C5-O6 9°; O4-C5-O7-C8 179°; C5-O7-C8-C9 -82°,2.29
4,O1-C2-C3-O4 1°; C2-C3-O4-C5 -74°; C3-O4-C5-O6 -7°; O4-C5-O7-C8 180°; C5-O7-C8-C9 179°,4.17
5,O1-C2-C3-O4 -2°; C2-C3-O4-C5 74°; C3-O4-C5-O6 7°; O4-C5-O7-C8 179°; C5-O7-C8-C9 83°,4.22

17
O=CCOC(=O)OCCF conformer 1, 0.00 kJ/mol
O 0.287 -0.887 -2.973
C 0.896 0.149 -2.995
C 0.634 1.299 -2.053
O -0.421 1.023 -1.154
C -0.097 0.146 -0.198
O 1.005 -0.296 -0.000
O -1.194 -0.123 0.498
C -1.006 -1.058 1.568
C -0.388 -0.417 2.778
F -1.264 0.505 3.324
H 1.702 0.335 -3.727
H 0.323 2.168 -2.630
H 1.558 1.536 -1.523
H -0.381 -1.883 1.229
H -2.005 -1.414 1.800
H 0.536 0.098 2.524
H -0.186 -1.181 3.530

17
O=CCOC(=O)OCCF conformer 2, 0.84 kJ/mol
O 1.172 -2.149 -3.419
C 0.799 -1.210 -2.768
C -0.581 -1.163 -2.148
O -0.787 0.038 -1.404
C -0.086 0.090 -0.270
O 0.675 -0.762 0.115
O -0.368 1.233 0.342
C 0.319 1.432 1.585
C -0.345 0.699 2.716
F -1.592 1.245 2.962
H 1.430 -0.320 -2.601
H -0.722 -2.041 -1.521
H -1.329 -1.148 -2.936
H 1.353 1.103 1.491
H 0.278 2.503 1.755
H -0.473 -0.356 2.483
H 0.257 0.804 3.619

17
O=CCOC(=O)OCCF conformer 3, 2.29 kJ/mol
O 2.033 1.229 -1.003
C 1.849 2.143 -0.245
C 0.501 2.491 0.337
O -0.519 1.646 -0.157
C -0.471 0.405 0.341
O 0.238 0.039 1.239
O -1.364 -0.329 -0.316
C -1.428 -1.702 0.092
C -0.327 -2.483 -0.589
F -0.498 -3.819 -0.268
H 2.671 2.805 0.078
H 0.231 3.502 0.038
H 0.565 2.446 1.425
H -1.344 -1.778 1.173
H -2.401 -2.054 -0.235
H 0.654 -2.165 -0.241
H -0.391 -2.376 -1.670

17
O=CCOC(=O)OCCF conformer 4, 4.17 kJ/mol
O 0.871 1.603 2.395
C -0.016 1.063 3.001
C -0.642 -0.246 2.584
O -0.048 -0.768 1.412
C -0.396 -0.110 0.300
O -1.227 0.752 0.225
O 0.320 -0.603 -0.706
C 0.046 0.012 -1.970
C 0.966 -0.674 -2.950
F 0.727 -0.139 -4.203
H -0.437 1.496 3.925
H -0.477 -0.986 3.366
H -1.715 -0.098 2.455
H 0.249 1.079 -1.916
H -0.997 -0.136 -2.240
H 0.768 -1.743 -2.987
H 2.009 -0.503 -2.694